Calculated positions (Å), molecules relaxed and distorted. Atoms in the order of the SMILES, hydrogens last

CP(C)c1nccc(-c2ccncc2)n1

Relaxed:
Positions:
C1 4.107 0.781 0.640
P2 3.097 -0.550 -0.114
C3 2.542 -1.451 1.383
C4 1.578 0.404 -0.484
N5 1.748 1.616 -1.033
C6 0.635 2.267 -1.365
C7 -0.631 1.735 -1.178
C8 -0.704 0.462 -0.620
C9 -1.994 -0.218 -0.369
C10 -2.082 -1.233 0.581
C11 -3.311 -1.840 0.801
N12 -4.432 -1.515 0.149
C13 -4.335 -0.549 -0.767
C14 -3.156 0.125 -1.058
N15 0.404 -0.199 -0.266
H16 5.023 0.340 1.031
H17 4.368 1.506 -0.126
H18 3.579 1.288 1.447
H19 1.802 -2.196 1.101
H20 2.111 -0.782 2.127
H21 3.403 -1.961 1.812
H22 0.765 3.253 -1.796
H23 -1.514 2.297 -1.441
H24 -1.204 -1.536 1.129
H25 -3.403 -2.627 1.539
H26 -5.245 -0.302 -1.297
H27 -3.152 0.883 -1.827

11.5 kcal/mol higher:
Positions:
C1 4.054 0.774 0.623
P2 3.085 -0.596 -0.093
C3 2.553 -1.449 1.371
C4 1.550 0.399 -0.504
N5 1.783 1.627 -1.033
C6 0.640 2.253 -1.348
C7 -0.658 1.730 -1.187
C8 -0.663 0.492 -0.594
C9 -1.951 -0.203 -0.363
C10 -2.074 -1.233 0.607
C11 -3.304 -1.845 0.787
N12 -4.436 -1.509 0.154
C13 -4.353 -0.554 -0.770
C14 -3.108 0.120 -1.082
N15 0.411 -0.207 -0.271
H16 5.030 0.328 1.005
H17 4.342 1.515 -0.130
H18 3.579 1.273 1.466
H19 1.801 -2.227 1.101
H20 2.132 -0.764 2.127
H21 3.359 -1.963 1.823
H22 0.726 3.237 -1.765
H23 -1.509 2.304 -1.419
H24 -1.209 -1.524 1.141
H25 -3.412 -2.615 1.538
H26 -5.264 -0.314 -1.311
H27 -3.154 0.877 -1.786

O=C(O)[C@@H](CB(O)O)c1ccc(Cl)cc1

109.2 kcal/mol higher:
Positions:
O1 -1.314 -2.834 -1.223
C2 -0.118 -2.204 -1.250
O3 0.991 -2.777 -1.216
C4 0.110 -0.714 -1.065
C5 -1.050 0.046 -1.679
B6 -0.791 1.564 -1.589
O7 -1.893 2.380 -1.555
O8 0.426 2.162 -1.932
C9 0.373 -0.357 0.356
C10 -0.682 -0.725 1.345
C11 -0.410 -0.261 2.626
C12 0.717 0.287 3.011
Cl13 1.081 0.724 4.595
C14 1.648 0.530 2.046
C15 1.528 0.224 0.636
H16 0.762 -3.979 -1.223
H17 1.012 -0.468 -1.754
H18 -2.068 -0.168 -1.089
H19 -1.332 -0.187 -2.630
H20 -1.697 3.430 -1.480
H21 0.496 2.984 -1.858
H22 -1.565 -1.132 1.038
H23 -1.164 -0.400 3.454
H24 2.606 1.027 2.370
H25 2.244 0.406 0.045

Relaxed:
Positions:
O1 -1.274 -2.718 -1.161
C2 -0.190 -2.196 -1.184
O3 0.955 -2.906 -1.260
C4 0.076 -0.711 -1.091
C5 -1.091 0.092 -1.668
B6 -0.834 1.643 -1.691
O7 -1.904 2.476 -1.543
O8 0.448 2.078 -1.893
C9 0.331 -0.365 0.364
C10 -0.642 -0.621 1.331
C11 -0.429 -0.283 2.661
C12 0.770 0.318 3.022
Cl13 1.041 0.748 4.679
C14 1.753 0.580 2.080
C15 1.526 0.234 0.752
H16 0.697 -3.837 -1.262
H17 0.988 -0.504 -1.649
H18 -2.005 -0.136 -1.121
H19 -1.275 -0.237 -2.697
H20 -1.712 3.412 -1.600
H21 0.561 3.029 -1.912
H22 -1.570 -1.097 1.045
H23 -1.179 -0.482 3.411
H24 2.679 1.046 2.382
H25 2.284 0.440 0.009

CO[C@@](O)(COC(C)=O)C1CC1

124.6 kcal/mol higher:
Positions:
C1 2.022 0.909 -0.690
O2 0.777 0.736 -0.768
C3 0.275 -0.288 -0.055
O4 0.692 -0.760 1.076
C5 -1.325 -0.181 -0.174
O6 -1.865 1.279 0.059
C7 -1.519 1.781 1.293
C8 -2.159 3.059 1.513
O9 -1.052 1.098 2.290
C10 0.427 -1.400 -1.227
C11 1.581 -2.322 -0.881
C12 0.332 -2.978 -0.717
H13 2.681 0.577 0.151
H14 2.365 0.276 -1.646
H15 2.357 1.932 -0.911
H16 0.279 -0.128 1.635
H17 -1.747 -0.300 -1.115
H18 -1.766 -0.775 0.428
H19 -2.087 3.413 2.477
H20 -1.527 3.832 0.964
H21 -3.139 3.079 1.089
H22 0.276 -1.295 -2.138
H23 2.146 -2.155 0.140
H24 2.239 -2.872 -1.731
H25 -0.161 -3.557 -1.389
H26 -0.081 -3.142 0.256

Relaxed:
Positions:
C1 2.123 0.919 -0.766
O2 0.712 0.906 -0.616
C3 0.190 -0.325 -0.170
O4 0.686 -0.680 1.085
C5 -1.336 -0.132 -0.164
O6 -1.788 1.202 0.112
C7 -1.604 1.679 1.340
C8 -2.144 3.069 1.470
O9 -1.064 1.064 2.234
C10 0.512 -1.452 -1.127
C11 1.651 -2.389 -0.860
C12 0.239 -2.873 -0.715
H13 2.614 0.562 0.138
H14 2.437 0.306 -1.613
H15 2.398 1.953 -0.948
H16 0.212 -0.136 1.732
H17 -1.726 -0.333 -1.156
H18 -1.774 -0.826 0.552
H19 -2.058 3.396 2.499
H20 -1.571 3.727 0.820
H21 -3.180 3.097 1.144
H22 0.317 -1.196 -2.159
H23 2.209 -2.233 0.050
H24 2.221 -2.727 -1.712
H25 -0.153 -3.545 -1.462
H26 -0.116 -3.029 0.292

COC[C@@H](O)Cc1ccc(N)cc1

Relaxed:
Positions:
C1 -0.434 -3.557 -0.310
O2 0.341 -2.659 0.452
C3 -0.470 -1.739 1.156
C4 0.448 -0.864 1.982
O5 1.155 -1.654 2.924
C6 1.420 -0.049 1.125
C7 0.722 0.870 0.165
C8 0.188 2.086 0.590
C9 -0.503 2.919 -0.280
C10 -0.678 2.557 -1.617
N11 -1.422 3.364 -2.484
C12 -0.147 1.342 -2.054
C13 0.540 0.517 -1.172
H14 0.252 -4.235 -0.811
H15 -1.026 -3.023 -1.058
H16 -1.110 -4.133 0.328
H17 -1.155 -2.276 1.820
H18 -1.057 -1.133 0.457
H19 -0.173 -0.180 2.566
H20 1.529 -2.390 2.431
H21 2.059 -0.744 0.579
H22 2.056 0.517 1.807
H23 0.318 2.393 1.621
H24 -0.908 3.858 0.076
H25 -1.434 4.337 -2.226
H26 -1.180 3.252 -3.454
H27 -0.274 1.045 -3.086
H28 0.942 -0.424 -1.527

50.4 kcal/mol higher:
Positions:
C1 -0.455 -3.612 -0.314
O2 0.329 -2.673 0.429
C3 -0.538 -1.776 1.167
C4 0.440 -0.860 1.933
O5 1.150 -1.648 2.913
C6 1.431 -0.036 1.102
C7 0.691 0.968 0.087
C8 0.192 2.108 0.553
C9 -0.457 2.971 -0.341
C10 -0.698 2.552 -1.692
N11 -1.435 3.262 -2.506
C12 -0.160 1.300 -2.070
C13 0.593 0.569 -1.169
H14 0.269 -4.251 -0.781
H15 -1.023 -3.079 -1.053
H16 -1.118 -4.152 0.372
H17 -1.151 -2.194 1.826
H18 -1.115 -1.121 0.388
H19 -0.194 -0.201 2.597
H20 1.574 -2.370 2.406
H21 2.097 -0.788 0.573
H22 2.031 0.522 1.765
H23 0.336 2.366 1.647
H24 -0.862 3.800 -0.013
H25 -1.439 4.382 -2.250
H26 -1.209 3.304 -3.423
H27 -0.267 1.027 -3.156
H28 0.936 -0.481 -1.562